Enthalpies of isomers, calculated (isolated molecules, 298.15 K):

C7H12O3 (±0.8 kJ/mol):

isomer,relative enthalpy (kJ/mol)
C/C(=C/CC(=O)O)CCO,0.0
C/C(=C\CC(=O)O)CCO,3.3

C6H12BrNO (±1.7 kJ/mol):

isomer,relative enthalpy (kJ/mol)
OC[C@H]1CCC[C@H](Br)N1,0.0
CC(=O)CC[C@H](Br)CN,8.2
OCN1CCC(Br)CC1,33.6
CO[C@H]1CCC[C@@H](Br)N1,34.8
NC[C@H]1CCC[C@@H](Br)O1,34.9
CCN1CCO[C@H](Br)C1,79.3
CN(C)[C@H]1CO[C@H](Br)C1,92.9
OCC1CCN(Br)CC1,119.3
CC[C@H]1CN(Br)CCO1,136.7
COC1CCN(Br)CC1,149.2
CON1CCC(Br)CC1,182.7
CC(C)(C)[C@H](CBr)N=O,220.8

C6H7F2NO3 (±2 kJ/mol):

isomer,relative enthalpy (kJ/mol)
O=C1NC(=O)[C@H](C(F)F)[C@H]1CO,0.0
NC(=O)CC(=O)C(=O)CC(F)F,62.4
COC(=O)CC(=O)/N=C/C(F)F,135.5
O=C1[C@H](C(F)F)CC[C@H]1[N+](=O)[O-],348.9
C=C[C@H](O/C=C/[N+](=O)[O-])C(F)F,511.4

C8H14O3 (±0.9 kJ/mol):

isomer,relative enthalpy (kJ/mol)
COC(=O)[C@H]1CCC[C@@H](O)C1,0.0
COC(=O)[C@H]1CCC[C@H](O)C1,1.2

C11H10ClFO (±3 kJ/mol):

isomer,relative enthalpy (kJ/mol)
O=C[C@H](/C=C/CCl)c1ccc(F)cc1,0.0
C=CO[C@H](Cl)/C=C/c1ccc(F)cc1,49.2

C10H10N2O3 (±1 kJ/mol):

isomer,relative enthalpy (kJ/mol)
O=C1[C@@H]([N+](=O)[O-])CC[C@H]1c1ccncc1,0.0
O=C1[C@H](c2ccncc2)CC[C@H]1[N+](=O)[O-],2.1

C11H7BrF3NO2 (±1.2 kJ/mol):

isomer,relative enthalpy (kJ/mol)
O=C1NC(=O)[C@H](c2ccc(C(F)(F)F)cc2)[C@H]1Br,0.0
O=C1NC(=O)[C@H](c2ccc(C(F)(F)F)cc2)[C@@H]1Br,1.8

C7H4N2O2 (±2 kJ/mol):

isomer,relative enthalpy (kJ/mol)
N#Cc1ccc(C(=O)O)nc1,0.0
C#C[C@H]1C(=O)NC(=O)[C@@H]1C#N,155.0
N#Cc1cccc([N+](=O)[O-])c1,301.6
C#Cc1ccc([N+](=O)[O-])nc1,462.7